**Bond strengths, computed (gas phase, 298.15 K, ±0.5 kcal/mol)**

CN(C)c1ccc(C#N)nn1:

bond: radicals formed; bond dissociation enthalpy (kcal/mol)
C-N: [CH3] (methyl radical) + C[N]c1ccc(C#N)nn1; 77.3
C-N: C[N]C + N#Cc1cc[c]nn1; 100.8
C-C: CN(C)c1cc[c]nn1 + [C]#N; 128.8
C-H: [CH2]N(C)c1ccc(C#N)nn1 + [H] (hydrogen atom); 90.9
C-H: CN(C)c1[c]cc(C#N)nn1 + [H] (hydrogen atom); 109.6
C-H: CN(C)c1c[c]c(C#N)nn1 + [H] (hydrogen atom); 112.3

Brc1nc(-c2ccccc2)co1:

C-Br: [Br] (bromine atom) + [c]1nc(-c2ccccc2)co1; 84.2
C-C: Brc1n[c]co1 + [c]1ccccc1 (phenyl radical); 126.5
C-H: Brc1nc(-c2[c]cccc2)co1 + [H] (hydrogen atom); 112.3
C-H: Brc1nc(-c2c[c]ccc2)co1 + [H] (hydrogen atom); 112.8
C-H: Brc1nc(-c2cc[c]cc2)co1 + [H] (hydrogen atom); 113.0
C-H: Brc1nc(-c2ccccc2)[c]o1 + [H] (hydrogen atom); 121.3